## Computed conformers (gas phase, atoms numbered as in the SMILES, hydrogens last, from a machine-learned potential, ±0.1 kcal/mol)

### CS(=O)(=O)[C@@H](O)C(=O)Cc1ccc(N)cc1

conformer	shape	ΔE (kcal/mol)
1	C1-S2-C5-O6 48°; S2-C5-O6-H21 107°; S2-C5-C7-O8 -114°; C5-C7-C9-C10 62°; C7-C9-C10-C11 73°; hydrogen bond O6-H···O8 1.96 Å	0.00
2	C1-S2-C5-O6 -53°; S2-C5-O6-H21 113°; S2-C5-C7-O8 -109°; C5-C7-C9-C10 52°; C7-C9-C10-C11 74°; hydrogen bond O6-H···O8 1.96 Å	1.58
3	C1-S2-C5-O6 42°; S2-C5-O6-H21 108°; S2-C5-C7-O8 -114°; C5-C7-C9-C10 -163°; C7-C9-C10-C11 74°; hydrogen bond O6-H···O8 1.94 Å	2.45
4	C1-S2-C5-O6 46°; S2-C5-O6-H21 111°; S2-C5-C7-O8 -118°; C5-C7-C9-C10 164°; C7-C9-C10-C11 -108°; hydrogen bond O6-H···O8 1.94 Å	2.50

### CS(=O)(=O)CC(=O)[C@@H](O)Cl

conformer	shape	ΔE (kcal/mol)
1	C1-S2-C5-C6 -70°; S2-C5-C6-O7 89°; C5-C6-C8-O9 167°; C6-C8-O9-H17 24°; hydrogen bond O9-H···O7 2.11 Å	0.00
2	C1-S2-C5-C6 -54°; S2-C5-C6-O7 113°; C5-C6-C8-O9 -13°; C6-C8-O9-H17 64°; hydrogen bond O9-H···O3 1.85 Å	1.51
3	C1-S2-C5-C6 71°; S2-C5-C6-O7 -80°; C5-C6-C8-O9 -44°; C6-C8-O9-H17 -27°; hydrogen bond O9-H···O4 1.85 Å	2.18
4	C1-S2-C5-C6 -179°; S2-C5-C6-O7 108°; C5-C6-C8-O9 169°; C6-C8-O9-H17 23°; hydrogen bond O9-H···O7 2.08 Å	2.42
5	C1-S2-C5-C6 95°; S2-C5-C6-O7 131°; C5-C6-C8-O9 175°; C6-C8-O9-H17 19°; hydrogen bond O9-H···O7 2.04 Å	2.96

17
CS(=O)(=O)CC(=O)[C@@H](O)Cl conformer 1, 0.00 kcal/mol
C 2.1657 -0.9710 -0.1136
S 0.5220 -1.5405 0.1670
O 0.1592 -1.2354 1.5211
O 0.4057 -2.8732 -0.3354
C -0.4826 -0.4865 -0.8738
C -0.4982 0.9116 -0.3153
O 0.3252 1.7415 -0.6243
C -1.5851 1.2776 0.6849
O -1.3228 2.4537 1.3078
Cl -3.0896 1.3506 -0.3510
H 2.2282 0.0880 0.1199
H 2.4364 -1.1686 -1.1465
H 2.7897 -1.5512 0.5624
H -1.4680 -0.9492 -0.8543
H -0.0758 -0.4991 -1.8818
H -1.7695 0.4906 1.4085
H -0.7406 2.9611 0.7246

17
CS(=O)(=O)CC(=O)[C@@H](O)Cl conformer 2, 1.51 kcal/mol
C -2.0862 0.3406 -0.0950
S -0.8222 0.5528 1.1104
O -0.5084 -0.7405 1.6640
O -1.1820 1.6252 1.9827
C 0.5980 1.0878 0.1703
C 0.9807 0.1857 -0.9896
O 0.8693 0.5699 -2.1261
C 1.5606 -1.2035 -0.6907
O 1.9513 -1.4079 0.6028
Cl 0.3051 -2.3893 -1.2319
H -1.7900 -0.4394 -0.7920
H -2.2580 1.2888 -0.5965
H -2.9700 0.0384 0.4625
H 1.3938 1.1331 0.9151
H 0.3799 2.0804 -0.2150
H 2.4123 -1.3615 -1.3454
H 1.1659 -1.3604 1.1746

17
CS(=O)(=O)CC(=O)[C@@H](O)Cl conformer 3, 2.18 kcal/mol
C 1.0126 1.6506 -1.3896
S 0.5785 1.3212 0.2830
O 0.2906 2.5531 0.9447
O 1.5730 0.4279 0.8310
C -0.9298 0.3736 0.1724
C -0.6186 -1.0157 -0.3523
O -0.4459 -1.2283 -1.5272
C -0.5156 -2.1271 0.6834
O 0.1987 -1.7862 1.8106
Cl -2.2167 -2.4500 1.1571
H 1.0650 0.7141 -1.9376
H 1.9856 2.1347 -1.3473
H 0.2703 2.3202 -1.8143
H -1.3221 0.3565 1.1885
H -1.6150 0.8923 -0.4936
H -0.1622 -3.0365 0.2021
H 0.8517 -1.1004 1.5893

17
CS(=O)(=O)CC(=O)[C@@H](O)Cl conformer 4, 2.42 kcal/mol
C 2.5206 -0.1734 1.1375
S 0.8285 0.3134 1.0487
O 0.7380 1.7113 1.3327
O 0.0468 -0.6277 1.7963
C 0.4468 0.0744 -0.6850
C -0.9859 0.4694 -0.9641
O -1.2655 1.4685 -1.5790
C -2.1107 -0.4476 -0.4910
O -3.3203 0.1548 -0.6029
Cl -1.9519 -1.9062 -1.5873
H 2.6124 -1.2160 0.8471
H 2.8012 -0.0453 2.1807
H 3.1153 0.4791 0.5049
H 1.1073 0.7120 -1.2671
H 0.6033 -0.9796 -0.9075
H -1.9554 -0.8338 0.5104
H -3.2305 0.8467 -1.2745

### CS(=O)(=O)CC(=O)C(O)O

conformer	shape	ΔE (kcal/mol)
1	C1-S2-C5-C6 -64°; S2-C5-C6-O7 87°; C5-C6-C8-O9 -35°; C6-C8-O9-H17 179°; C6-C8-O10-H18 -51°; hydrogen bond O10-H···O4 1.89 Å	0.00
2	C1-S2-C5-C6 -74°; S2-C5-C6-O7 77°; C5-C6-C8-O9 164°; C6-C8-O9-H17 5°; C6-C8-O10-H18 52°; hydrogen bond O9-H···O7 2.05 Å; hydrogen bond O10-H···O4 2.05 Å	0.80
3	C1-S2-C5-C6 69°; S2-C5-C6-O7 -89°; C5-C6-C8-O9 64°; C6-C8-O9-H17 -179°; C6-C8-O10-H18 -24°; hydrogen bond O10-H···O7 2.13 Å	1.06
4	C1-S2-C5-C6 -54°; S2-C5-C6-O7 114°; C5-C6-C8-O9 86°; C6-C8-O9-H17 -88°; C6-C8-O10-H18 -35°; hydrogen bond O9-H···O4 1.98 Å; hydrogen bond O10-H···O7 2.18 Å	2.53

18
CS(=O)(=O)CC(=O)C(O)O conformer 1, 0.00 kcal/mol
C 0.0242 2.2398 -1.0287
S -0.2837 1.4882 0.5335
O -0.0014 2.4335 1.5670
O -1.5817 0.8637 0.4795
C 0.9246 0.1836 0.6438
C 0.7131 -0.8786 -0.4210
O 1.2107 -0.7651 -1.5155
C -0.1895 -2.0716 -0.0931
O 0.0065 -2.3573 1.2671
O -1.5147 -1.8010 -0.4043
H -0.0666 1.4948 -1.8138
H -0.7381 3.0085 -1.1328
H 1.0156 2.6826 -1.0165
H 1.9066 0.6361 0.5267
H 0.7951 -0.2135 1.6488
H 0.1132 -2.9017 -0.7303
H -0.5717 -3.0900 1.4946
H -1.7624 -0.9520 -0.0049

18
CS(=O)(=O)CC(=O)C(O)O conformer 2, 0.80 kcal/mol
C -1.3930 -0.3150 2.0283
S -0.9800 -1.1669 0.5437
O -1.1071 -2.5726 0.7626
O -1.6887 -0.5358 -0.5382
C 0.7602 -0.8059 0.3082
C 0.9075 0.6192 -0.1700
O 0.7956 1.5562 0.5886
C 1.1442 0.8416 -1.6681
O 0.9021 2.1721 -1.9828
O 0.3934 -0.0435 -2.4306
H -0.8720 -0.7833 2.8583
H -2.4689 -0.4316 2.1364
H -1.1234 0.7321 1.9248
H 1.2661 -0.9571 1.2591
H 1.0903 -1.5310 -0.4326
H 2.1880 0.5895 -1.8842
H 0.7157 2.6325 -1.1550
H -0.5299 -0.0005 -2.1486

18
CS(=O)(=O)CC(=O)C(O)O conformer 3, 1.06 kcal/mol
C -0.7497 0.5350 2.4059
S -0.3933 -0.9193 1.4762
O 1.0309 -1.0768 1.4088
O -1.2186 -1.9831 1.9571
C -0.9475 -0.5176 -0.1751
C -0.0608 0.5373 -0.7859
O -0.2763 1.7181 -0.6429
C 1.1310 0.0640 -1.6163
O 0.5273 -0.6143 -2.6969
O 1.9155 1.1291 -2.0058
H -0.3531 0.3447 3.4005
H -1.8260 0.6745 2.4445
H -0.2542 1.3878 1.9510
H -0.8869 -1.4590 -0.7185
H -1.9773 -0.1740 -0.1165
H 1.7507 -0.6145 -1.0273
H 1.2310 -0.9488 -3.2576
H 1.3573 1.9168 -2.0013

18
CS(=O)(=O)CC(=O)C(O)O conformer 4, 2.53 kcal/mol
C 0.6038 -2.0741 0.2032
S 1.2760 -0.6235 0.9402
O 1.8673 -0.9630 2.1957
O 2.0638 0.0696 -0.0459
C -0.1610 0.3768 1.2963
C -1.0822 0.6530 0.1251
O -2.2040 0.2028 0.1093
C -0.5696 1.4684 -1.0698
O 0.0534 0.5357 -1.9302
O -1.6219 2.0787 -1.7044
H 1.4540 -2.7213 0.0004
H 0.0970 -1.8014 -0.7196
H -0.0728 -2.5455 0.9106
H -0.7183 -0.1249 2.0837
H 0.2728 1.3041 1.6763
H 0.1382 2.2385 -0.7619
H 0.9751 0.4535 -1.6533
H -2.3715 1.4725 -1.6555